# Calculated conformers (gas phase, atoms numbered as in the SMILES, hydrogens last, machine-learned potential, ±0.4 kJ/mol)

## CC(C)(C)c1ccc(S)s1

{"conformer": "1", "shape": "C1-C2-C5-C6 111°; C7-C8-S9-H22 -106°", "relative_energy_kj_per_mol": 0.00}
{"conformer": "2", "shape": "C1-C2-C5-C6 120°; C7-C8-S9-H22 1°", "relative_energy_kj_per_mol": 8.87}
{"conformer": "3", "shape": "C1-C2-C5-C6 -180°; C7-C8-S9-H22 178°", "relative_energy_kj_per_mol": 10.74}
{"conformer": "4", "shape": "C1-C2-C5-C6 180°; C7-C8-S9-H22 0°", "relative_energy_kj_per_mol": 12.51}

## CSc1c(/C(Br)=N/O)cc(Cl)c2ncc(C(C)=O)nc12

{"conformer": "1", "shape": "C1-S2-C3-C4 -118°; C3-C4-C5-Br6 75°; C5-N7-O8-H24 -178°; C14-C15-C16-C17 180°", "relative_energy_kj_per_mol": 0.00}
{"conformer": "2", "shape": "C1-S2-C3-C4 119°; C3-C4-C5-Br6 77°; C5-N7-O8-H24 -179°; C14-C15-C16-C17 179°", "relative_energy_kj_per_mol": 2.82}
{"conformer": "3", "shape": "C1-S2-C3-C4 120°; C3-C4-C5-Br6 -71°; C5-N7-O8-H24 0°; C14-C15-C16-C17 -180°", "relative_energy_kj_per_mol": 6.29}
{"conformer": "4", "shape": "C1-S2-C3-C4 129°; C3-C4-C5-Br6 -76°; C5-N7-O8-H24 178°; C14-C15-C16-C17 16°", "relative_energy_kj_per_mol": 20.29}

## N#C[C@@H](O)CN

{"conformer": "1", "shape": "C2-C3-O4-H8 81°; C2-C3-C5-N6 -69°; C3-C5-N6-H11 81°; hydrogen bond O4-H···N6 2.18 Å", "relative_energy_kj_per_mol": 0.00}
{"conformer": "2", "shape": "C2-C3-O4-H8 159°; C2-C3-C5-N6 -174°; C3-C5-N6-H11 -84°; hydrogen bond O4-H···N6 2.15 Å", "relative_energy_kj_per_mol": 6.78}
{"conformer": "3", "shape": "C2-C3-O4-H8 -57°; C2-C3-C5-N6 -60°; C3-C5-N6-H11 -55°", "relative_energy_kj_per_mol": 9.59}
{"conformer": "4", "shape": "C2-C3-O4-H8 -66°; C2-C3-C5-N6 174°; C3-C5-N6-H11 66°", "relative_energy_kj_per_mol": 11.20}
{"conformer": "5", "shape": "C2-C3-O4-H8 -61°; C2-C3-C5-N6 179°; C3-C5-N6-H11 -65°", "relative_energy_kj_per_mol": 12.33}